Electron affinities of radicals, computed (gas phase, 298.15 K, ±0.03 eV)

radical,anion,electron affinity (eV)
[NH]Cc1cncc(C(F)(F)F)c1,[NH-]Cc1cncc(C(F)(F)F)c1,1.481
[CH2]C(=O)c1nc(C=O)cc(S(C)(=O)=O)n1,[CH2-]C(=O)c1nc(C=O)cc(S(C)(=O)=O)n1,2.753
[CH2]S(=O)(=O)c1cc(C=O)nc(C(C)=O)n1,[CH2-]S(=O)(=O)c1cc(C=O)nc(C(C)=O)n1,3.106
CCCOC1(C)OC1(C)[N]S(=O)(=O)c1ccccc1,CCCOC1(C)OC1(C)[N-]S(=O)(=O)c1ccccc1,3.426